Computed heats of reaction (isolated molecules, 298.15 K, ±0.03 eV)

| reaction | type | reaction enthalpy (eV) |
| --- | --- | --- |
| CC(C)(C)C(O)C=CC(=O)O + CO -> COC(=O)C=CC(O)C(C)(C)C + O | esterification with methanol | -0.218 |
| CC(C)(C)C(O)C=CC(=O)O + C -> CC(C)(C)CO + CC=CC(=O)O | exchange of groups with methane | 0.194 |
| CC(C)(C)C(O)C=CC(=O)O + Cl -> CC(C)(C)C(O)CC(Cl)C(=O)O | addition of hydrogen chloride to the C=C bond | -0.450 |
| CC(C)(C)C(O)C=CC(=O)O + BrBr -> CC(C)(C)C(O)C(Br)C(Br)C(=O)O | addition of bromine to the C=C bond | -0.844 |
| CC(C)(C)C(O)C=CC(=O)O + Cl -> CC(C)(C)C(O)C(Cl)CC(=O)O | addition of hydrogen chloride to the C=C bond | -0.559 |
| CC(C)(C)C(O)C=CC(=O)O + ClCl -> CC(C)(C)C(O)(Cl)C=CC(=O)O + Cl | chlorination of a saturated carbon | -1.425 |
| CC(C)(C)C(O)C=CC(=O)O + C=CC=C -> CC(C)(C)C(O)C1CC=CCC1C(=O)O | Diels-Alder reaction with 1,3-butadiene | -1.571 |
| CC(C)(C)C(O)C=CC(=O)O + [H][H] -> CC(C)(C)C(O)CCC(=O)O | hydrogenation of the C=C bond | -1.253 |
| O=C(NC[N+](=O)[O-])OCF + ClCl -> O=C(NC[N+](=O)[O-])OC(F)Cl + Cl | chlorination of a saturated carbon | -1.209 |
| O=C(NC[N+](=O)[O-])OCF + ClCl -> O=C(NC(Cl)[N+](=O)[O-])OCF + Cl | chlorination of a saturated carbon | -0.983 |
| O=C(NC[N+](=O)[O-])OCF + O -> O=C(O)NC[N+](=O)[O-] + OCF | hydrolysis of the C(=O)-O bond | -0.006 |
| O=C(NC[N+](=O)[O-])OCF + O -> NC[N+](=O)[O-] + O=C(O)OCF | hydrolysis of the C(=O)-N bond | 0.299 |
| O=C(NC[N+](=O)[O-])OCF + 3 [H][H] -> NCNC(=O)OCF + 2 O | reduction of the nitro group with hydrogen | -4.644 |
| CN(C)CNS(=O)(=O)c1cccc(C2CC2)c1 + ClCl -> CN(C)CNS(=O)(=O)c1cc(C2CC2)ccc1Cl + Cl | chlorination of the aromatic ring | -1.161 |
| CN(C)CNS(=O)(=O)c1cccc(C2CC2)c1 + ClCl -> CN(C)CNS(=O)(=O)c1ccc(Cl)c(C2CC2)c1 + Cl | chlorination of the aromatic ring | -1.265 |
| CN(C)CNS(=O)(=O)c1cccc(C2CC2)c1 + O[N+](=O)[O-] -> CN(C)CNS(=O)(=O)c1cc(C2CC2)cc([N+](=O)[O-])c1 + O | nitration of the aromatic ring with nitric acid | -1.263 |
| CN(C)CNS(=O)(=O)c1cccc(C2CC2)c1 + ClCl -> CN(C)CNS(=O)(=O)c1cccc(C2(Cl)CC2)c1 + Cl | chlorination of a saturated carbon | -1.211 |
| CN(C)CNS(=O)(=O)c1cccc(C2CC2)c1 + O[N+](=O)[O-] -> CN(C)CNS(=O)(=O)c1cc(C2CC2)ccc1[N+](=O)[O-] + O | nitration of the aromatic ring with nitric acid | -1.200 |
| CN(C)CNS(=O)(=O)c1cccc(C2CC2)c1 + [H][H] -> CC(C)c1cccc(S(=O)(=O)NCN(C)C)c1 | opening of the three-membered ring with hydrogen | -1.619 |
| CN(C)CNS(=O)(=O)c1cccc(C2CC2)c1 + ClCl -> CN(C)C(Cl)NS(=O)(=O)c1cccc(C2CC2)c1 + Cl | chlorination of a saturated carbon | -1.503 |
| CN(C)CNS(=O)(=O)c1cccc(C2CC2)c1 + [H][H] -> CCCc1cccc(S(=O)(=O)NCN(C)C)c1 | opening of the three-membered ring with hydrogen | -1.574 |